Geometry, calculated (isolated molecules, Å, at the energy minimum)

32
C16H14FN
C 0.162 -0.559 1.020
C 1.062 3.073 -2.590
H 1.499 -2.970 0.933
C 1.555 2.581 -0.314
H 1.933 0.480 1.336
C 0.581 1.792 -2.794
C 1.050 1.286 -0.468
C 1.558 3.487 -1.367
C -1.599 -1.965 -0.090
N -3.643 -1.018 -0.936
C -2.836 -2.059 -0.716
C 1.720 -1.747 2.760
C 1.082 -2.814 1.917
H 1.942 2.886 0.649
H -1.001 -2.851 0.064
H -3.198 -3.020 -1.058
C 1.073 0.373 0.686
H 0.693 -3.695 2.403
H -0.469 -1.562 2.833
C -1.983 0.374 0.108
H 0.222 1.504 -3.771
C 0.372 -1.499 2.154
H 2.574 -1.237 2.343
H 1.761 -1.900 3.828
H 0.216 -0.103 -1.881
F 1.061 3.938 -3.616
C -1.139 -0.715 0.325
H -1.687 1.365 0.422
C -3.206 0.173 -0.515
H -3.871 1.010 -0.685
C 0.580 0.902 -1.728
H 1.936 4.491 -1.253
SMILES: Fc1ccc(/C=C(\c2ccncc2)C2CC2)cc1